Enthalpies of isomers (calculated, gas phase, 298.15 K)

C14H22FNO3S (±1.3 kJ/mol):

| isomer | relative enthalpy (kJ/mol) |
| --- | --- |
| CC(C)(C)[C@@H]1CCC[C@@H](CC(=O)[C@H]2O[C@]2(F)/C=N/O)S1 | 5 |
| CC(C)(C)[C@@H]1CCC[C@@H](CC(=O)[C@H]2O[C@]2(F)/C=N\O)S1 | 14 |
| CC(C)(C)[C@@H]1CCC[C@@H](CC(=O)[C@H]2O[C@@]2(F)/C=N/O)S1 | 0 |
| CC(C)(C)[C@@H]1CCC[C@@H](CC(=O)[C@@H]2O[C@@]2(F)/C=N\O)S1 | 19 |

C12H13BrO (±1 kJ/mol):

| isomer | relative enthalpy (kJ/mol) |
| --- | --- |
| O=C1[C@@H](Cc2ccccc2)CC[C@@H]1Br | 0 |
| O=C1[C@@H](Cc2ccccc2)CC[C@H]1Br | 0 |

C5H12BFN2O2 (±2 kJ/mol):

| isomer | relative enthalpy (kJ/mol) |
| --- | --- |
| CN[C@@H]1C[C@@H](B(O)O)[C@@H](F)N1 | 0 |
| OB(O)[C@@H]1CNCN[C@@H](F)C1 | 25 |

C12H21BN4O6 (±1.4 kJ/mol):

| isomer | relative enthalpy (kJ/mol) |
| --- | --- |
| Cc1nnnc(C[C@@H](O)B(O)O)c1[C@](C=O)(NO)OC(C)(C)C | 0 |
| Cc1nnnc(C[C@@H](O)B(O)O)c1[C@@](C=O)(NO)OC(C)(C)C | 3 |